Conformers, calculated (isolated molecules, atoms numbered as in the SMILES, hydrogens last, from a machine-learned potential, ±0.1 kcal/mol)

CC(=O)O/C=C(\O)CC(F)F:

conformer: shape | ΔE (kcal/mol)
1: C1-C2-O4-C5 179°; C2-O4-C5-C6 175°; C5-C6-O7-H16 1°; C5-C6-C8-C9 -116°; C6-C8-C9-F10 67° | 0.00
2: C1-C2-O4-C5 172°; C2-O4-C5-C6 42°; C5-C6-O7-H16 -28°; C5-C6-C8-C9 -118°; C6-C8-C9-F10 69°; hydrogen bond O7-H···O3 1.73 Å | 0.81
3: C1-C2-O4-C5 -180°; C2-O4-C5-C6 178°; C5-C6-O7-H16 1°; C5-C6-C8-C9 -106°; C6-C8-C9-F10 174° | 1.43
4: C1-C2-O4-C5 -177°; C2-O4-C5-C6 -172°; C5-C6-O7-H16 -2°; C5-C6-C8-C9 -11°; C6-C8-C9-F10 69° | 1.62
5: C1-C2-O4-C5 179°; C2-O4-C5-C6 173°; C5-C6-O7-H16 3°; C5-C6-C8-C9 -96°; C6-C8-C9-F10 -55° | 2.20

CC(=O)O/C=C(/O)CCCO:

1: C1-C2-O4-C5 178°; C2-O4-C5-C6 171°; C5-C6-O7-H16 -2°; C5-C6-C8-C9 101°; C6-C8-C9-C10 -61° | 0.00
2: C1-C2-O4-C5 -179°; C2-O4-C5-C6 -172°; C5-C6-O7-H16 163°; C5-C6-C8-C9 -98°; C6-C8-C9-C10 -48°; hydrogen bond O7-H···O11 1.92 Å | 0.34
3: C1-C2-O4-C5 -179°; C2-O4-C5-C6 -172°; C5-C6-O7-H16 164°; C5-C6-C8-C9 -117°; C6-C8-C9-C10 -96°; hydrogen bond O7-H···O11 1.79 Å | 0.47
4: C1-C2-O4-C5 176°; C2-O4-C5-C6 162°; C5-C6-O7-H16 143°; C5-C6-C8-C9 -107°; C6-C8-C9-C10 -78°; hydrogen bond O7-H···O11 1.80 Å | 0.60
5: C1-C2-O4-C5 -177°; C2-O4-C5-C6 -172°; C5-C6-O7-H16 1°; C5-C6-C8-C9 -93°; C6-C8-C9-C10 -51° | 0.97